Reaction enthalpies from bond strengths, computed (gas phase, 298.15 K, bond dissociation enthalpies in kcal/mol, machine-learned potential, ±0.5 kcal/mol)

N#CCCC(=O)OCCO + water (O) → hydrogen peroxide (OO) + CCOC(=O)CCC#N
Broken: O-C in N#CCCC(=O)OCCO 96.3, O-H in water (O) 118.6
Formed: O-O in hydrogen peroxide (OO) 50.1, C-H in CCOC(=O)CCC#N 103.0
ΔH = 214.9 - 153.1 = 61.8 kcal/mol

N#CCCOC(=O)CCO + methane (C) → methanol (CO) + CCC(=O)OCCC#N
Broken: O-C in N#CCCOC(=O)CCO 96.1, C-H in methane (C) 104.7
Formed: O-C in methanol (CO) 91.8, C-H in CCC(=O)OCCC#N 101.9
ΔH = 200.8 - 193.7 = 7.1 kcal/mol

N#CCOC(=O)CBr + hydrogen chloride (Cl) → N#CCOC(=O)C(Cl)Br + hydrogen ([H][H])
Broken: C-H in N#CCOC(=O)CBr 92.8, Cl-H in hydrogen chloride (Cl) 103.0
Formed: C-Cl in N#CCOC(=O)C(Cl)Br 70.0, H-H in hydrogen ([H][H]) 104.1
ΔH = 195.8 - 174.1 = 21.7 kcal/mol